**Reaction enthalpies from bond strengths, computed (isolated molecules, 298.15 K, bond dissociation enthalpies in kJ/mol, ±2 kJ/mol)**

N#Cc1nnns1 + CCl -> CC#N + Clc1nnns1; broken C-C in N#Cc1nnns1 533.7, C-Cl in CCl 349.7; formed C-C in CC#N 511.7, C-Cl in Clc1nnns1 394.2; ΔH 883.4 - 905.9 = -22.5 kJ/mol

N#Cc1nnsn1 + N -> Nc1nnsn1 + C#N; broken C-C in N#Cc1nnsn1 541.3, N-H in N 448.6; formed C-N in Nc1nnsn1 477.4, C-H in C#N 528.3; ΔH 989.9 - 1005.7 = -15.8 kJ/mol